# Conformers of CC(=O)CCC(=O)NCC=O (calculated, gas phase, atoms numbered as in the SMILES, hydrogens last, ±0.1 kcal/mol)

{"conformer": "1", "shape": "C1-C2-C4-C5 -169°; C2-C4-C5-C6 65°; C4-C5-C6-O7 33°; C5-C6-N8-C9 177°; C6-N8-C9-C10 -171°", "energy_above_the_lowest_kcal_per_mol": 0.00}
{"conformer": "2", "shape": "C1-C2-C4-C5 -149°; C2-C4-C5-C6 64°; C4-C5-C6-O7 9°; C5-C6-N8-C9 178°; C6-N8-C9-C10 -176°", "energy_above_the_lowest_kcal_per_mol": 0.14}
{"conformer": "3", "shape": "C1-C2-C4-C5 176°; C2-C4-C5-C6 -63°; C4-C5-C6-O7 -41°; C5-C6-N8-C9 -172°; C6-N8-C9-C10 75°", "energy_above_the_lowest_kcal_per_mol": 1.46}
{"conformer": "4", "shape": "C1-C2-C4-C5 180°; C2-C4-C5-C6 180°; C4-C5-C6-O7 -1°; C5-C6-N8-C9 180°; C6-N8-C9-C10 -180°", "energy_above_the_lowest_kcal_per_mol": 1.54}
{"conformer": "5", "shape": "C1-C2-C4-C5 -179°; C2-C4-C5-C6 -79°; C4-C5-C6-O7 -90°; C5-C6-N8-C9 -174°; C6-N8-C9-C10 75°; hydrogen bond N8-H···O3 2.12 Å", "energy_above_the_lowest_kcal_per_mol": 1.66}